## Conformers (computed, gas phase, atoms numbered as in the SMILES, hydrogens last, from a machine-learned potential, ±0.004 eV)

### NC(=O)[C@@H]1CCC[C@@H]1/C=N\O

| conformer | shape | energy above the lowest (eV) |
| --- | --- | --- |
| 1 | H12-N1-C2-O3 160°; N1-C2-C4-C5 -146°; C7-C8-C9-N10 166°; C9-N10-O11-H23 -172° | 0.000 |
| 2 | H12-N1-C2-O3 12°; N1-C2-C4-C5 -150°; C7-C8-C9-N10 178°; C9-N10-O11-H23 -173° | 0.033 |
| 3 | H12-N1-C2-O3 14°; N1-C2-C4-C5 -155°; C7-C8-C9-N10 155°; C9-N10-O11-H23 -173°; hydrogen bond N1-H···O11 2.27 Å | 0.057 |
| 4 | H12-N1-C2-O3 7°; N1-C2-C4-C5 -111°; C7-C8-C9-N10 164°; C9-N10-O11-H23 -177° | 0.070 |
| 5 | H12-N1-C2-O3 -3°; N1-C2-C4-C5 -41°; C7-C8-C9-N10 75°; C9-N10-O11-H23 177° | 0.185 |

### NC(=O)[C@@H]1CCC[C@H]1/C=N/O

| conformer | shape | energy above the lowest (eV) |
| --- | --- | --- |
| 1 | H12-N1-C2-O3 7°; N1-C2-C4-C5 -164°; C7-C8-C9-N10 133°; C9-N10-O11-H23 177°; hydrogen bond N1-H···N10 2.23 Å | 0.000 |
| 2 | H12-N1-C2-O3 168°; N1-C2-C4-C5 -159°; C7-C8-C9-N10 129°; C9-N10-O11-H23 177°; hydrogen bond N1-H···N10 2.27 Å | 0.029 |
| 3 | H12-N1-C2-O3 167°; N1-C2-C4-C5 174°; C7-C8-C9-N10 -141°; C9-N10-O11-H23 -177° | 0.062 |
| 4 | H12-N1-C2-O3 173°; N1-C2-C4-C5 -89°; C7-C8-C9-N10 110°; C9-N10-O11-H23 -180° | 0.094 |

### NC(=O)[C@@H]1CCC[C@H]1NC(=O)c1ccc(N)c(O)c1

| conformer | shape | energy above the lowest (eV) |
| --- | --- | --- |
| 1 | H20-N1-C2-O3 5°; N1-C2-C4-C5 -178°; C7-C8-N9-C10 -170°; C8-N9-C10-O11 1°; N9-C10-C12-C13 -20°; hydrogen bond N1-H···O11 1.92 Å | 0.000 |
| 2 | H20-N1-C2-O3 8°; N1-C2-C4-C5 -167°; C7-C8-N9-C10 -174°; C8-N9-C10-O11 -3°; N9-C10-C12-C13 -157°; hydrogen bond N1-H···O11 1.99 Å | 0.054 |
| 3 | H20-N1-C2-O3 168°; N1-C2-C4-C5 -166°; C7-C8-N9-C10 -175°; C8-N9-C10-O11 -2°; N9-C10-C12-C13 24°; hydrogen bond N1-H···O11 2.01 Å | 0.077 |
| 4 | H20-N1-C2-O3 8°; N1-C2-C4-C5 -166°; C7-C8-N9-C10 -175°; C8-N9-C10-O11 -2°; N9-C10-C12-C13 22°; hydrogen bond N1-H···O11 2.00 Å | 0.081 |

### NC(=O)[C@@H]1CCC[C@@]2(/C=N\O)CC[C@@H](CCc3cnc[nH]3)C[C@H]12

| conformer | shape | energy above the lowest (eV) |
| --- | --- | --- |
| 1 | H24-N1-C2-O3 -178°; N1-C2-C4-C5 -125°; C7-C8-C9-N10 62°; C9-N10-O11-H34 -179°; C13-C14-C15-C16 -65° | 0.000 |
| 2 | H24-N1-C2-O3 -5°; N1-C2-C4-C5 -121°; C7-C8-C9-N10 62°; C9-N10-O11-H34 180°; C13-C14-C15-C16 -87° | 0.043 |
| 3 | H24-N1-C2-O3 -7°; N1-C2-C4-C5 -1°; C7-C8-C9-N10 61°; C9-N10-O11-H34 178°; C13-C14-C15-C16 -57° | 0.053 |
| 4 | H24-N1-C2-O3 164°; N1-C2-C4-C5 34°; C7-C8-C9-N10 59°; C9-N10-O11-H34 179°; C13-C14-C15-C16 -80° | 0.099 |